Geometry, computed (gas phase, Å, at the energy minimum)

NC[C@]1(O)CS[C@@H](OC(F)(F)F)C1, C6H10F3NO2S

Rotational constants (GHz): 1.505, 0.391, 0.360

23
NC[C@]1(O)CS[C@@H](OC(F)(F)F)C1
C -0.3734 0.0629 0.8100
O 0.7361 0.9133 1.0650
H -2.4517 0.3284 0.2474
C -1.4923 0.8164 0.0880
H 0.9187 -1.5842 0.1979
H -1.5340 0.3737 3.9040
C 0.1822 -0.4956 -1.5138
H -1.5516 1.8426 0.4342
H -0.4810 1.3272 3.1107
S -1.0850 0.7834 -1.6893
H 0.0200 -0.9969 2.6062
C 0.0089 -1.0817 -0.1252
F 3.2201 0.7359 -2.7295
C -0.8162 -0.4362 2.1731
O 1.5231 0.0590 -1.5812
F 1.2977 0.6934 -3.7072
H -0.8090 -1.8026 -0.1611
H 0.0803 -1.2325 -2.3055
F 2.3141 -1.1415 -3.2748
H 1.1303 1.1793 0.2286
H -1.6529 -1.1234 2.0420
C 2.0727 0.0888 -2.8048
N -1.2575 0.6904 2.9854

NC(=O)/C=C/[C@H]1C[C@@H]1[SiH3], C6H11NOSi

Rotational constants (GHz): 3.596, 0.515, 0.479

20
NC(=O)/C=C/[C@H]1C[C@@H]1[SiH3]
H 0.7669 -4.1154 0.9371
H 1.8036 -0.4983 -1.1211
H 2.6407 -1.0799 1.1204
H -0.4400 -1.2253 0.8819
H 2.2160 -3.1632 -0.7301
H 1.4100 0.0377 1.8755
H -1.5199 0.4578 0.1308
H 1.0058 1.8735 -0.8220
H -3.3235 1.8972 0.0666
H -3.2171 3.5870 -0.2788
C -0.8638 1.2517 -0.2043
C 0.4251 1.0280 -0.4678
C 1.6619 -0.6252 1.0612
Si 0.8505 -3.1349 -0.1640
H -0.1151 -3.5212 -1.2125
C -1.4328 2.6137 -0.3816
N -2.7639 2.7096 -0.1033
O -0.7754 3.5770 -0.7297
C 1.1402 -0.2517 -0.3009
C 0.5307 -1.4180 0.4424

NC(=O)/C=C\[C@H]1C[C@@H]1[SiH3], C6H11NOSi

Rotational constants (GHz): 2.895, 0.619, 0.556

20
NC(=O)/C=C\[C@H]1C[C@@H]1[SiH3]
H -1.7980 3.7216 -1.3967
H 0.2888 -3.3693 -0.5276
H -0.5253 2.9771 0.3016
H -2.1747 2.8119 -2.8194
H 0.6954 1.3715 1.4941
C 0.2982 1.0769 0.5264
H 0.3882 -0.9524 2.2293
O -0.9751 0.7633 -2.1234
H 0.2437 -0.6017 -0.8434
H -1.5913 -3.0063 0.9368
Si -0.1180 -3.0178 0.8481
H 2.5300 -0.2819 1.2211
C -0.4014 2.0003 -0.1491
C 1.8814 -0.9074 0.6249
H 0.3982 -4.0420 1.7802
C -1.0280 1.7965 -1.4774
N -1.6834 2.8953 -1.9493
C 0.5835 -1.3520 1.2407
C 0.5958 -0.3013 0.1302
H 2.3918 -1.5823 -0.0470

O=C(/C=C(/O)C1CC1)CC1CC1, C10H14O2

Rotational constants (GHz): 2.544, 0.379, 0.350

26
O=C(/C=C(/O)C1CC1)CC1CC1
C -3.8657 1.8217 -0.9200
H -3.0452 3.0001 0.7840
C -3.1299 2.0031 0.3816
H -4.4491 0.9211 -1.0453
C 3.2532 -1.1647 1.7784
H -3.2203 1.2210 1.1215
H 2.5666 -3.0123 0.2857
H 4.4736 -0.0037 0.3298
C 1.3897 -1.5270 0.0259
H -2.3976 -0.4367 -0.5505
H -4.2801 2.6984 -1.3932
H 3.4578 -0.4842 2.5894
H 4.1484 -1.7143 -0.1822
C -1.7629 0.3199 -1.0217
O 0.2076 1.1981 -0.0022
C -2.3716 1.6808 -0.8696
C 2.3785 -0.6423 0.6618
H 2.0496 0.3802 0.7303
C -0.3673 0.2097 -0.4298
H -1.7922 2.4893 -1.2905
H -1.6915 0.0313 -2.0757
O 1.7034 -2.8424 -0.0975
H 3.1346 -2.1952 2.0837
C 3.8549 -0.8799 0.4395
H -0.4306 -1.9240 -0.8838
C 0.1860 -1.1481 -0.4497

CN(C)C[C@H](O)CCC(=O)O, C7H15NO3

Rotational constants (GHz): 3.202, 0.372, 0.358

26
CN(C)C[C@H](O)CCC(=O)O
C 0.4564 -0.8426 -0.7571
O -0.8433 4.2105 -0.6848
H 0.4841 -4.1653 -1.1070
O -1.3477 -0.4511 0.7685
C -0.1074 0.0683 0.3228
H -0.2578 2.4152 1.7581
H 1.4219 -3.5436 0.9671
N 0.4344 -2.2332 -0.3205
O -1.6593 4.5559 1.3704
H 0.5930 0.1132 1.1680
H -0.2584 -2.9516 -2.1552
H 1.4687 -0.5162 -1.0420
C -0.3266 1.4742 -0.1937
H -1.2573 -1.4106 0.6877
H -1.8635 1.9870 1.2334
C -0.9075 2.3740 0.8809
H 1.3748 -1.8719 1.5205
H 0.6207 1.8829 -0.5494
H -0.1856 -0.7592 -1.6359
C 0.5525 -3.1356 -1.4535
H -1.7563 5.4354 0.9848
C -1.1155 3.7817 0.4063
H -1.0041 1.4385 -1.0477
C 1.4881 -2.5065 0.6443
H 1.5082 -3.0124 -1.9836
H 2.4878 -2.3369 0.2179

C=C[C@H](C#N)OC(=O)Cc1ccc(F)cc1, C12H10FNO2

Rotational constants (GHz): 0.917, 0.279, 0.251

26
C=C[C@H](C#N)OC(=O)Cc1ccc(F)cc1
H -2.8463 -0.8472 -1.1015
H 1.3790 -3.4029 -0.8314
C 0.7377 2.3258 1.2052
C 0.0235 -2.0749 0.2050
C -1.1354 0.9114 1.0694
H -2.0767 -2.2163 -3.0355
H 0.4877 2.2084 -0.9546
H -1.2165 -0.8740 2.2280
C -1.9238 -1.4082 -1.0359
C -1.6206 -0.4968 1.2913
H 0.6202 -2.0343 1.1061
H -2.7056 -0.4649 1.3478
C 0.4596 -2.8384 -0.8715
O 0.1395 1.0492 1.5024
F 0.0958 -3.6044 -3.0592
O -1.7548 1.7933 0.5370
N 2.6415 2.6973 2.9675
C 2.5304 2.5176 -0.5368
H 3.2995 2.6609 0.2097
C -1.5027 -2.1650 -2.1226
C 1.7929 2.5227 2.2035
H 2.8291 2.5258 -1.5741
H -0.0229 3.0967 1.3340
C -1.1700 -1.3594 0.1356
C 1.2548 2.3449 -0.2041
C -0.3161 -2.8674 -2.0156